Proton affinities (computed, isolated molecules, 298.15 K, ±0.02 eV)

**COC(=O)c1cocc1O**

| ion formed | atom | proton affinity (eV) |
| --- | --- | --- |
| COC(=[OH+])c1cocc1O | O | 8.824 |
| C[OH+]C(=O)c1cocc1O | O | 7.968 |

**O=[N+]([O-])c1cc(Br)no1**

| ion formed | atom | proton affinity (eV) |
| --- | --- | --- |
| O=[N+]([O-])c1cc(Br)[nH+]o1 | N | 8.041 |

**CC(=O)CS(=O)(=O)NCc1ccccc1**

| ion formed | atom | proton affinity (eV) |
| --- | --- | --- |
| CC(=[OH+])CS(=O)(=O)NCc1ccccc1 | O | 8.882 |
| CC(=O)CS(=O)(=[OH+])NCc1ccccc1 | O | 8.798 |

**CC(=S)CF**

| ion formed | atom | proton affinity (eV) |
| --- | --- | --- |
| CC(=[SH+])CF | S | 8.533 |